Conformers, computed (isolated molecules, atoms numbered as in the SMILES, hydrogens last, from a machine-learned potential, ±0.1 kcal/mol)

**CN(C)c1cccc(NC(=O)C[N+](=O)[O-])c1**

conformer	shape	relative energy (kcal/mol)
1	C1-N2-C4-C5 164°; C7-C8-N9-C10 180°; C8-N9-C10-O11 -2°; N9-C10-C12-N13 -36°; C10-C12-N13-O14 -115°; hydrogen bond N9-H···O15 2.01 Å	0.00
2	C1-N2-C4-C5 -17°; C7-C8-N9-C10 -176°; C8-N9-C10-O11 -2°; N9-C10-C12-N13 -36°; C10-C12-N13-O14 -115°; hydrogen bond N9-H···O15 2.01 Å	0.03
3	C1-N2-C4-C5 18°; C7-C8-N9-C10 1°; C8-N9-C10-O11 -2°; N9-C10-C12-N13 -37°; C10-C12-N13-O14 -115°; hydrogen bond N9-H···O15 2.01 Å	0.75
4	C1-N2-C4-C5 -164°; C7-C8-N9-C10 -178°; C8-N9-C10-O11 -2°; N9-C10-C12-N13 121°; C10-C12-N13-O14 -60°	3.19

**COC(=O)CC(=O)Nc1cccc(C(C)=O)c1**

conformer	shape	relative energy (kcal/mol)
1	C1-O2-C3-O4 0°; O2-C3-C5-C6 179°; C3-C5-C6-O7 -179°; C5-C6-N8-C9 180°; C6-N8-C9-C10 -180°; hydrogen bond N8-H···O4 1.87 Å	0.00
2	C1-O2-C3-O4 -1°; O2-C3-C5-C6 149°; C3-C5-C6-O7 -157°; C5-C6-N8-C9 178°; C6-N8-C9-C10 -3°; hydrogen bond N8-H···O4 1.91 Å	0.02
3	C1-O2-C3-O4 0°; O2-C3-C5-C6 180°; C3-C5-C6-O7 180°; C5-C6-N8-C9 -180°; C6-N8-C9-C10 0°; hydrogen bond N8-H···O4 1.87 Å	0.18
4	C1-O2-C3-O4 0°; O2-C3-C5-C6 180°; C3-C5-C6-O7 -179°; C5-C6-N8-C9 -180°; C6-N8-C9-C10 -1°; hydrogen bond N8-H···O4 1.86 Å	0.65
5	C1-O2-C3-O4 -1°; O2-C3-C5-C6 147°; C3-C5-C6-O7 -155°; C5-C6-N8-C9 178°; C6-N8-C9-C10 174°; hydrogen bond N8-H···O4 1.91 Å	1.36

**COC(=O)CC(=O)Nc1cccc(C(N)=O)c1**

conformer	shape	relative energy (kcal/mol)
1	C1-O2-C3-O4 -2°; O2-C3-C5-C6 151°; C3-C5-C6-O7 -158°; C5-C6-N8-C9 180°; C6-N8-C9-C10 171°; hydrogen bond N8-H···O4 1.90 Å	0.00
2	C1-O2-C3-O4 -1°; O2-C3-C5-C6 163°; C3-C5-C6-O7 -166°; C5-C6-N8-C9 -180°; C6-N8-C9-C10 168°; hydrogen bond N8-H···O4 1.88 Å	0.08
3	C1-O2-C3-O4 0°; O2-C3-C5-C6 -178°; C3-C5-C6-O7 176°; C5-C6-N8-C9 -179°; C6-N8-C9-C10 0°; hydrogen bond N8-H···O4 1.87 Å	0.72
4	C1-O2-C3-O4 0°; O2-C3-C5-C6 -176°; C3-C5-C6-O7 177°; C5-C6-N8-C9 -179°; C6-N8-C9-C10 0°; hydrogen bond N8-H···O4 1.86 Å	1.29
5	C1-O2-C3-O4 -1°; O2-C3-C5-C6 153°; C3-C5-C6-O7 -158°; C5-C6-N8-C9 178°; C6-N8-C9-C10 170°; hydrogen bond N8-H···O4 1.90 Å	1.92

**COC(=O)CC(=O)Nc1cccc(C)c1**

conformer	shape	relative energy (kcal/mol)
1	C1-O2-C3-O4 -1°; O2-C3-C5-C6 143°; C3-C5-C6-O7 -154°; C5-C6-N8-C9 179°; C6-N8-C9-C10 177°; hydrogen bond N8-H···O4 1.93 Å	0.00
2	C1-O2-C3-O4 -1°; O2-C3-C5-C6 152°; C3-C5-C6-O7 -160°; C5-C6-N8-C9 178°; C6-N8-C9-C10 177°; hydrogen bond N8-H···O4 1.90 Å	0.04
3	C1-O2-C3-O4 1°; O2-C3-C5-C6 -147°; C3-C5-C6-O7 156°; C5-C6-N8-C9 -178°; C6-N8-C9-C10 4°; hydrogen bond N8-H···O4 1.92 Å	0.09
4	C1-O2-C3-O4 0°; O2-C3-C5-C6 -137°; C3-C5-C6-O7 149°; C5-C6-N8-C9 -179°; C6-N8-C9-C10 4°; hydrogen bond N8-H···O4 1.95 Å	0.15

**COC(=O)CC(=O)Nc1cccc(C2CC2)c1**

conformer	shape	relative energy (kcal/mol)
1	C1-O2-C3-O4 1°; O2-C3-C5-C6 -145°; C3-C5-C6-O7 153°; C5-C6-N8-C9 -177°; C6-N8-C9-C10 178°; hydrogen bond N8-H···O4 1.93 Å	0.00
2	C1-O2-C3-O4 1°; O2-C3-C5-C6 -140°; C3-C5-C6-O7 151°; C5-C6-N8-C9 -178°; C6-N8-C9-C10 3°; hydrogen bond N8-H···O4 1.94 Å	0.45
3	C1-O2-C3-O4 -1°; O2-C3-C5-C6 155°; C3-C5-C6-O7 -162°; C5-C6-N8-C9 179°; C6-N8-C9-C10 -3°; hydrogen bond N8-H···O4 1.89 Å	0.55
4	C1-O2-C3-O4 0°; O2-C3-C5-C6 180°; C3-C5-C6-O7 -180°; C5-C6-N8-C9 180°; C6-N8-C9-C10 -180°; hydrogen bond N8-H···O4 1.88 Å	0.56
5	C1-O2-C3-O4 0°; O2-C3-C5-C6 177°; C3-C5-C6-O7 -176°; C5-C6-N8-C9 179°; C6-N8-C9-C10 180°; hydrogen bond N8-H···O4 1.88 Å	1.66

**COC(=O)CC(=O)Nc1cccc(F)c1**

conformer	shape	relative energy (kcal/mol)
1	C1-O2-C3-O4 -1°; O2-C3-C5-C6 142°; C3-C5-C6-O7 -153°; C5-C6-N8-C9 178°; C6-N8-C9-C10 178°; hydrogen bond N8-H···O4 1.93 Å	0.00
2	C1-O2-C3-O4 0°; O2-C3-C5-C6 178°; C3-C5-C6-O7 -178°; C5-C6-N8-C9 180°; C6-N8-C9-C10 -1°; hydrogen bond N8-H···O4 1.87 Å	0.45
3	C1-O2-C3-O4 -2°; O2-C3-C5-C6 -73°; C3-C5-C6-O7 -133°; C5-C6-N8-C9 178°; C6-N8-C9-C10 -178°	2.66
4	C1-O2-C3-O4 -1°; O2-C3-C5-C6 -74°; C3-C5-C6-O7 -133°; C5-C6-N8-C9 179°; C6-N8-C9-C10 -5°	2.87